# Conformers (calculated, gas phase, atoms numbered as in the SMILES, hydrogens last, ±0.4 kJ/mol)

## C[Si](C)(C)C[C@@H](C=O)N=O

conformer: shape, ΔE (kJ/mol)
1: C1-Si2-C5-C6 -80°; Si2-C5-C6-C7 67°; C5-C6-C7-O8 -103°; C5-C6-N9-O10 100°, 0.00
2: C1-Si2-C5-C6 77°; Si2-C5-C6-C7 176°; C5-C6-C7-O8 -102°; C5-C6-N9-O10 110°, 3.25
3: C1-Si2-C5-C6 -80°; Si2-C5-C6-C7 66°; C5-C6-C7-O8 -99°; C5-C6-N9-O10 -67°, 3.56
4: C1-Si2-C5-C6 -174°; Si2-C5-C6-C7 170°; C5-C6-C7-O8 -11°; C5-C6-N9-O10 163°, 4.21
5: C1-Si2-C5-C6 46°; Si2-C5-C6-C7 -71°; C5-C6-C7-O8 -24°; C5-C6-N9-O10 -100°, 8.89

## C[Si](C)(C)C[C@@H](CCl)N=O

1: C1-Si2-C5-C6 161°; Si2-C5-C6-C7 62°; C5-C6-C7-Cl8 55°; C5-C6-N9-O10 5°, 0.00
2: C1-Si2-C5-C6 77°; Si2-C5-C6-C7 177°; C5-C6-C7-Cl8 -177°; C5-C6-N9-O10 110°, 0.33
3: C1-Si2-C5-C6 64°; Si2-C5-C6-C7 88°; C5-C6-C7-Cl8 -173°; C5-C6-N9-O10 106°, 0.91
4: C1-Si2-C5-C6 -158°; Si2-C5-C6-C7 -180°; C5-C6-C7-Cl8 -68°; C5-C6-N9-O10 -115°, 0.91
5: C1-Si2-C5-C6 68°; Si2-C5-C6-C7 170°; C5-C6-C7-Cl8 -67°; C5-C6-N9-O10 116°, 3.34

## C[Si](C)(C)C[C@@H](Cl)N=O

1: C1-Si2-C5-C6 -85°; Si2-C5-C6-Cl7 62°; C5-C6-N8-O9 107°, 0.00
2: C1-Si2-C5-C6 72°; Si2-C5-C6-Cl7 176°; C5-C6-N8-O9 118°, 2.69
3: C1-Si2-C5-C6 52°; Si2-C5-C6-Cl7 -68°; C5-C6-N8-O9 -122°, 5.21
4: C1-Si2-C5-C6 -76°; Si2-C5-C6-Cl7 -72°; C5-C6-N8-O9 111°, 6.27